## Geometry, calculated (isolated molecules, Å, at the energy minimum)

40
C14H17BrN5PS2
C -1.55 0.67 0.28
N -2.23 0.03 -1.84
H 3.92 -0.92 -3.02
S -2.22 -2.55 1.37
H 0.61 1.13 -3.85
C 4.01 0.06 -2.57
C 0.06 -0.21 -1.23
H 1.01 -0.54 -5.82
H -2.19 2.46 3.86
H 4.61 0.70 -3.23
H 0.89 0.18 1.88
N -0.68 -1.38 2.94
C -1.99 1.15 1.63
N -0.77 -3.28 1.77
H -2.66 1.80 5.52
H 4.55 -0.03 -1.62
H 3.03 -0.26 0.24
H -2.71 1.96 1.52
H 1.85 -1.53 0.51
H -3.09 -0.38 4.59
H -1.12 1.52 2.18
C -0.22 0.33 0.01
S 1.66 -0.87 -4.70
H 1.40 1.47 0.78
C 1.53 -0.51 -1.37
H 2.18 1.49 -4.56
H 1.71 -1.46 -1.88
C -2.52 1.63 4.46
C 1.03 0.44 0.84
P 2.40 0.87 -2.26
C -2.76 0.42 3.95
C -1.84 -1.23 2.36
N -2.51 0.54 -0.65
C -0.99 -0.35 -2.13
N -0.09 -2.55 2.59
Br -4.45 -0.32 1.87
C 1.63 0.78 -3.94
C -2.62 0.05 2.50
H -0.85 -0.79 -3.11
C 1.98 -0.53 0.11

Structure: C=C[C@@](Br)(Cc1nncc2c1CC[C@@H]2[P@@](C)CS)c1nnns1

22
C8H8BrFN2OS
C 1.28 2.09 -0.70
C 1.39 0.88 -0.05
H 4.15 1.25 -0.46
C 3.86 0.97 0.55
F 2.18 3.01 -0.96
N 0.02 2.26 -1.09
Br -3.05 0.27 1.60
C 0.06 0.38 -0.11
C -2.87 -2.31 0.47
H -4.06 -3.84 -0.34
H -3.77 -2.37 -1.43
C 2.56 0.22 0.54
H -2.43 -0.54 -0.66
H -2.71 -2.81 1.42
C -2.23 -0.98 0.31
O 2.44 -0.90 1.00
N -0.77 1.20 -0.73
S -0.46 -1.15 0.57
H -0.38 3.05 -1.57
C -3.61 -2.87 -0.48
H 3.76 1.89 1.13
H 4.63 0.34 0.99

Structure: C=C[C@@H](Br)Sc1n[nH]c(F)c1C(C)=O

40
C13H18N2O6S
C 1.41 -2.88 1.61
O 0.24 -3.22 -1.07
H -1.24 -1.26 -4.62
C -0.79 1.98 1.84
H -0.01 1.71 -2.70
H 1.16 -2.97 2.66
H 0.89 1.21 3.70
H 0.76 2.80 4.52
C 1.40 -0.96 0.14
H 3.59 -0.98 0.23
H 0.04 0.00 -4.19
H -0.65 1.70 4.44
H 1.42 -0.06 0.76
O 2.69 -2.29 1.51
H -1.10 3.79 0.72
H -2.35 1.26 0.23
C -0.42 -0.02 -1.46
H -0.29 -1.44 1.49
C 1.02 -0.47 -1.24
N -2.16 2.18 -0.16
O -1.12 0.83 2.03
H -1.85 -1.49 -2.29
C -0.75 -0.66 -3.87
H -0.98 -0.19 -0.53
C 2.75 -1.66 0.24
C 0.44 -1.93 0.85
H -1.89 3.06 -2.03
H -2.60 1.44 -2.06
N -0.36 -2.74 -0.12
O -1.55 -2.87 0.10
O 1.85 -0.36 -2.10
O -0.13 2.73 2.71
H 2.85 -2.39 -0.56
H 1.40 -3.86 1.14
C -1.02 2.72 0.54
S 0.50 2.46 -0.51
C -1.08 -0.79 -2.58
C 0.24 2.05 3.93
C -0.44 1.50 -1.72
C -1.86 2.08 -1.58

Structure: C=C[C@@H](C(=O)[C@@H]1COC[C@@H]1[N+](=O)[O-])[C@H]1CN[C@@H](C(=O)OC)S1

40
C13H18N2O6S
H 0.53 0.83 -0.68
H -1.31 0.69 3.44
C -0.37 0.18 3.25
C -0.66 -0.87 -2.93
O 1.59 1.27 4.03
C 0.39 -1.77 -2.32
N 0.57 0.67 4.33
C -0.35 1.43 -0.45
S -1.93 -0.52 -1.61
O 1.43 -1.37 -1.86
N -0.07 0.38 -3.34
C 0.06 2.88 -0.35
C -0.92 1.50 -2.94
H -0.35 2.42 -2.99
O -0.01 -3.04 -2.31
O -2.02 1.20 1.25
O 0.21 0.43 5.47
C 0.17 0.42 1.85
H -1.77 1.57 -3.61
H -1.18 -1.38 -3.74
H -2.32 1.80 -1.28
C -1.43 1.21 -1.52
C 0.58 -1.00 1.37
H 0.83 0.45 -2.89
H 2.13 2.60 -0.64
C -0.47 -1.33 3.33
C -0.86 1.03 0.93
H 1.04 1.08 1.88
H -0.74 3.59 -0.17
H 0.98 -3.64 -0.59
O 0.60 -1.80 2.54
H -0.16 -1.38 0.66
H 1.86 -3.93 -2.11
H -0.37 -1.73 4.34
H 1.58 4.34 -0.37
C 1.32 3.30 -0.46
H 0.42 -4.91 -1.71
H -1.44 -1.64 2.90
H 1.56 -1.03 0.91
C 0.88 -3.94 -1.63

Structure: C=C[C@@H](C(=O)[C@@H]1COC[C@H]1[N+](=O)[O-])[C@H]1CN[C@@H](C(=O)OC)S1

30
C12H15O2P
H -0.91 -0.94 1.94
C -1.23 2.36 -0.09
H -4.32 -0.87 -1.33
H -2.03 3.05 -0.31
C 2.72 0.89 1.43
H 3.60 2.47 1.86
H 3.13 -0.83 -1.07
H -0.10 -2.57 2.28
C -3.28 -0.62 -1.22
O 3.74 0.25 1.40
H -2.57 -2.52 -1.94
C -0.57 0.04 -0.94
C 1.36 0.35 1.09
H 2.00 -1.05 -2.42
H 1.72 -1.89 -0.87
C 1.17 -1.05 1.58
H -1.10 2.35 1.00
C -2.91 0.63 -0.75
H -0.31 2.74 -0.52
P 1.18 0.53 -0.79
H 0.61 1.02 1.50
C -1.57 0.99 -0.61
O 2.69 2.20 1.73
H -0.21 -1.94 -1.69
H 2.06 -1.67 1.60
C -0.01 -1.54 1.96
C -2.30 -1.55 -1.56
C 2.08 -0.97 -1.33
C -0.96 -1.21 -1.42
H -3.67 1.35 -0.49

Structure: C=C[C@@H](C(=O)O)[P@@](C)c1ccccc1C

30
C12H15O2P
C -1.84 -0.67 -1.01
H -3.13 2.39 0.93
O 0.90 1.86 -1.03
C 0.54 -2.46 -0.49
H -1.49 -1.52 -1.57
H -3.52 -0.38 -2.31
C -3.46 1.09 -0.73
H -1.52 2.07 2.61
C 3.84 -0.84 1.22
C 3.02 -0.75 0.18
H 3.63 -0.33 2.15
H 3.24 -1.27 -0.74
H -4.36 1.59 -1.05
H 0.65 2.13 -1.93
H 0.64 -2.10 -1.51
H -0.47 0.65 2.64
H -0.03 2.06 1.68
C -1.13 -0.23 0.11
P 0.34 -1.12 0.74
C 1.43 0.62 -1.14
C -2.99 -0.02 -1.44
C -1.60 0.89 0.82
H 1.79 0.82 0.94
C -0.87 1.45 2.01
O 1.58 0.07 -2.20
H 4.74 -1.44 1.17
C -2.76 1.53 0.38
H 1.42 -3.03 -0.21
H -0.32 -3.13 -0.40
C 1.74 0.03 0.20

Structure: C=C[C@@H](C(=O)O)[P@](C)c1ccccc1C